Computed geometry (gas phase, Å, at the energy minimum):

35
C14H20Si
C 2.92 3.11 0.47
C -0.96 -2.25 1.48
H 3.22 3.74 -0.38
H -4.46 -3.40 -1.33
H 0.52 3.14 -1.68
H -3.31 -3.38 0.85
C 0.24 2.47 -0.86
C -0.29 -1.23 2.03
H 2.96 1.20 -2.19
C 0.27 1.24 2.41
H -0.35 3.04 -0.15
C 1.28 0.73 1.40
H -1.06 -3.16 2.04
C -2.93 -2.27 -2.33
H -3.42 -2.28 -3.29
C -1.05 -1.63 -0.96
H 3.55 0.19 -0.87
H 2.01 -0.18 -1.64
H -0.80 0.39 0.69
H 3.83 2.71 0.92
C -3.50 -2.90 -1.23
H 2.43 3.75 1.20
H 2.04 0.09 1.83
C 2.65 0.64 -1.31
H 0.18 -1.40 3.00
C -1.63 -2.24 0.16
H -0.17 2.21 2.24
H -0.40 1.69 -1.28
C -1.69 -1.64 -2.19
H -0.08 -1.17 -0.86
H 0.43 0.98 3.44
H -1.23 -1.17 -3.04
C -0.13 0.12 1.48
C -2.86 -2.89 0.00
Si 1.78 1.74 -0.08
SMILES: C[Si](C)(C)[C@H]1C[C@@H]1/C=C\c1ccccc1

26
C12H11NO2
H -0.76 -1.77 -1.26
C 1.13 -1.28 -2.14
C -0.60 2.14 -0.25
C -2.02 1.00 -1.52
H 0.16 2.82 0.09
C -1.08 1.97 -1.59
C -0.20 -0.17 2.29
C -1.22 0.92 1.96
O -2.16 0.55 -0.24
C -1.28 1.26 0.52
C 2.03 -0.82 0.38
H 0.80 -1.45 -3.15
H -0.95 1.79 2.56
O 0.58 -0.05 3.20
H 0.16 -2.24 2.03
C 0.26 -1.46 -1.07
H -1.21 -1.64 1.07
H -2.66 0.53 -2.25
H -2.20 0.56 2.29
H 3.85 -0.35 -0.65
C 2.82 -0.66 -0.75
H -0.77 2.50 -2.47
C 0.70 -1.23 0.22
C -0.20 -1.42 1.41
H 2.43 -0.62 1.36
N 2.40 -0.88 -2.00
SMILES: O=C(Cc1ccncc1)Cc1ccco1

27
C10H15FO
H -0.81 -1.93 0.24
H -0.81 1.60 1.62
H -1.51 -0.01 1.81
O 2.97 0.13 -0.22
C -0.31 -1.18 -0.37
C -1.13 0.70 1.07
C -1.93 2.18 -0.80
H 0.44 0.81 -0.40
F -3.34 1.50 0.95
H 0.90 -0.94 2.05
H -1.66 3.13 -0.34
H 2.30 -2.71 0.70
C 0.07 0.10 0.34
H -2.17 1.09 -2.58
C -1.91 2.04 -2.12
C -2.27 1.08 0.15
C 1.20 -0.18 1.33
H -1.63 2.85 -2.77
C -0.05 -1.44 -1.65
H 1.43 0.74 1.88
C 2.47 -0.60 0.60
C 3.04 -1.95 0.93
H -0.33 -2.38 -2.09
H -2.62 0.21 -0.41
H 0.45 -0.71 -2.27
H 3.25 -2.01 2.00
H 3.95 -2.12 0.36
SMILES: C=C[C@H](CC(C)=O)C[C@@H](F)C=C